Heats of reaction, computed (isolated molecules, 298.15 K, ±0.02 to 0.05 eV)

| reaction | type | reaction enthalpy (eV) |
| --- | --- | --- |
| O=C(CS)NCF + chlorine (ClCl) ⇌ O=C(NCF)C(S)Cl + hydrogen chloride (Cl) | chlorination of a saturated carbon | -1.062 |
| O=C(CS)NCF + water (O) ⇌ NCF + O=C(O)CS | hydrolysis of the C(=O)-N bond | 0.137 |
| O=C(CS)NCF + methane (C) ⇌ CCS + O=CNCF | exchange of groups with methane | 0.379 |
| O=C(CS)NCF + methane (C) ⇌ CC(=O)NCF + methanethiol (CS) | exchange of groups with methane | 0.130 |
| CCC1CCCC(N)O1 + chlorine (ClCl) ⇌ NC1CCCC(CCCl)O1 + hydrogen chloride (Cl) | chlorination of a saturated carbon | -1.250 |
| CCC1CCCC(N)O1 + chlorine (ClCl) ⇌ CCC1OC(N)CCC1Cl + hydrogen chloride (Cl) | chlorination of a saturated carbon | -1.355 |
| CCC1CCCC(N)O1 + methane (C) ⇌ ethane (CC) + CC1CCCC(N)O1 | exchange of groups with methane | 0.117 |
| C=CC1(C)CNC(C#CO)CSC1Cl + chlorine (ClCl) ⇌ C=CC1(C)C(Cl)NC(C#CO)CSC1Cl + hydrogen chloride (Cl) | chlorination of a saturated carbon | -1.300 |
| C=CC1(C)CNC(C#CO)CSC1Cl + hydrogen peroxide (OO) ⇌ C=CC1(C)CNC(C#CO)CS(=O)C1Cl + water (O) | oxidation of the sulfur atom with hydrogen peroxide | -2.104 |
| C=CC1(C)CNC(C#CO)CSC1Cl + hydrogen bromide (Br) ⇌ CC(Br)C1(C)CNC(C#CO)CSC1Cl | addition of hydrogen bromide to the C=C bond | -0.704 |
| C=CC1(C)CNC(C#CO)CSC1Cl + hydrogen ([H][H]) ⇌ CCC1(C)CNC(C#CO)CSC1Cl | hydrogenation of the C=C bond | -1.236 |
| CP(C)(=O)c1cccc(-c2ccc(C#N)cc2)c1 + chlorine (ClCl) ⇌ CP(C)(=O)c1cc(-c2ccc(C#N)cc2)ccc1Cl + hydrogen chloride (Cl) | chlorination of the aromatic ring | -1.246 |
| CP(C)(=O)c1cccc(-c2ccc(C#N)cc2)c1 + nitric acid (O[N+](=O)[O-]) ⇌ CP(C)(=O)c1cc(-c2ccc(C#N)cc2)cc([N+](=O)[O-])c1 + water (O) | nitration of the aromatic ring with nitric acid | -1.276 |
| CP(C)(=O)c1cccc(-c2ccc(C#N)cc2)c1 + chlorine (ClCl) ⇌ CP(C)(=O)c1cccc(-c2ccc(C#N)c(Cl)c2)c1 + hydrogen chloride (Cl) | chlorination of the aromatic ring | -1.186 |
| CP(C)(=O)c1cccc(-c2ccc(C#N)cc2)c1 + chlorine (ClCl) ⇌ CP(=O)(CCl)c1cccc(-c2ccc(C#N)cc2)c1 + hydrogen chloride (Cl) | chlorination of a saturated carbon | -1.060 |
| NC(=O)C1COC(Cc2ccccc2)C1 + chlorine (ClCl) ⇌ NC(=O)C1(Cl)COC(Cc2ccccc2)C1 + hydrogen chloride (Cl) | chlorination of a saturated carbon | -1.225 |
| NC(=O)C1COC(Cc2ccccc2)C1 + nitric acid (O[N+](=O)[O-]) ⇌ NC(=O)C1COC(Cc2ccc([N+](=O)[O-])cc2)C1 + water (O) | nitration of the aromatic ring with nitric acid | -1.305 |
| NC(=O)C1COC(Cc2ccccc2)C1 + water (O) ⇌ ammonia (N) + O=C(O)C1COC(Cc2ccccc2)C1 | hydrolysis of the C(=O)-N bond | 0.136 |
| NC(=O)C1COC(Cc2ccccc2)C1 + methane (C) ⇌ CC1COC(Cc2ccccc2)C1 + formamide (NC=O) | exchange of groups with methane | 0.432 |
| C#CC(N)C(=O)OCC#N + water (O) ⇌ C#CC(N)C(=O)OCC(N)=O | addition of water to the C≡N bond | -1.023 |
| C#CC(N)C(=O)OCC#N + water (O) ⇌ C#CC(N)C(=O)O + N#CCO | hydrolysis of the C(=O)-O bond | 0.091 |
| C#CC(N)C(=O)OCC#N + methane (C) ⇌ C#CC(N)C(=O)OCC + hydrogen cyanide (C#N) | exchange of groups with methane | 0.065 |
| C#CC(N)C(=O)OCC#N + methane (C) ⇌ C#CC(C)N + N#CCOC=O | exchange of groups with methane | 0.239 |